Electron affinities of radicals (computed, gas phase, 298.15 K, machine-learned potential, ±1.8 kJ/mol)

{"radical": "O=C1[N]CC1CF", "anion": "O=C1[N-]CC1CF", "electron_affinity_kj_per_mol": 290.3}
{"radical": "O=C1NC[C]1CF", "anion": "O=C1NC[C-]1CF", "electron_affinity_kj_per_mol": 207.5}